Computed enthalpies of isomers (isolated molecules, 298.15 K)

C9H9NO3 (±0.2 kcal/mol)

isomer: ΔH relative to the lowest isomer listed (kcal/mol)
CC(=O)[C@H]1C(=O)N[C@H]1c1ccco1: 2.6
CC(=O)[C@H]1C(=O)N[C@@H]1c1ccco1: 0.0

C12H15NO3 (±0.7 kcal/mol)

Cc1ccc(CN(C)C(=O)CC(=O)O)cc1: 0.0
COc1ccc(CN(C)C(=O)CC=O)cc1: 36.1
CC(=O)OCN(C)C(=O)Cc1ccccc1: 7.2
COC(=O)CC(=O)N(C)Cc1ccccc1: 14.1
COC(=O)CN(C)C(=O)Cc1ccccc1: 13.7
CN(COc1ccccc1)C(=O)C[C@H]1CO1: 54.5
CN(CCc1ccccc1)C(=O)CC(=O)O: 0.1
CN(CC(=O)O)C(=O)CCc1ccccc1: 1.1

C11H23NSi (±0.2 kcal/mol)

C[C@]1([Si](C)(C)C)CCC[C@H]2NC[C@@H]21: 5.7
C[C@]1([Si](C)(C)C)CCC[C@@H]2NC[C@H]21: 7.3
C[C@]1([Si](C)(C)C)CCC[C@@H]2NC[C@@H]21: 1.9
C[C@]1([Si](C)(C)C)CCC[C@H]2NC[C@H]21: 0.0